**Calculated reaction thermochemistry (isolated molecules, 298.15 K, machine-learned potential, ±0.04 eV)**

reaction: type; ΔH (eV); ΔG (eV)
CSN1CCN(Br)CC1 + chlorine, ClCl ⇌ CSN1CCN(Br)C(Cl)C1 + hydrogen chloride, Cl: chlorination of a saturated carbon; -1.342; -1.314
CSN1CCN(Br)CC1 + chlorine, ClCl ⇌ ClCSN1CCN(Br)CC1 + hydrogen chloride, Cl: chlorination of a saturated carbon; -1.176; -1.144
NCc1cnc(-c2ccccc2)nc1 + chlorine, ClCl ⇌ NCc1cnc(-c2ccccc2)nc1Cl + hydrogen chloride, Cl: chlorination of the aromatic ring; -1.393; -1.348
NCc1cnc(-c2ccccc2)nc1 + chlorine, ClCl ⇌ NC(Cl)c1cnc(-c2ccccc2)nc1 + hydrogen chloride, Cl: chlorination of a saturated carbon; -1.452; -1.402
NCc1cnc(-c2ccccc2)nc1 + chlorine, ClCl ⇌ NCc1cnc(-c2cccc(Cl)c2)nc1 + hydrogen chloride, Cl: chlorination of the aromatic ring; -1.284; -1.257
NCc1cnc(-c2ccccc2)nc1 + nitric acid, O[N+](=O)[O-] ⇌ NCc1cnc(-c2ccccc2[N+](=O)[O-])nc1 + water, O: nitration of the aromatic ring with nitric acid; -1.075; -1.003
N#CCC(=O)C1CO1 + chlorine, ClCl ⇌ N#CC(Cl)C(=O)C1CO1 + hydrogen chloride, Cl: chlorination of a saturated carbon; -0.839; -0.823
N#CCC(=O)C1CO1 + chlorine, ClCl ⇌ N#CCC(=O)C1OC1Cl + hydrogen chloride, Cl: chlorination of a saturated carbon; -1.223; -1.205
N#CCC(=O)C1CO1 + hydroxylamine, NO ⇌ N#CCC(=NO)C1CO1 + water, O: oxime formation; -0.556; -0.488
N#CCC(=O)C1CO1 + hydrogen cyanide, C#N ⇌ N#CCC(O)(C#N)C1CO1: addition of hydrogen cyanide to the carbonyl group; -0.537; -0.037
NC(=O)C(N)NC(=O)c1ccccc1 + nitric acid, O[N+](=O)[O-] ⇌ NC(=O)C(N)NC(=O)c1cccc([N+](=O)[O-])c1 + water, O: nitration of the aromatic ring with nitric acid; -1.288; -1.219
NC(=O)C(N)NC(=O)c1ccccc1 + water, O ⇌ NC(=O)C(N)N + benzoic acid, O=C(O)c1ccccc1: hydrolysis of the C(=O)-N bond; 0.314; 0.227
NC(=O)C(N)NC(=O)c1ccccc1 + chlorine, ClCl ⇌ NC(=O)C(N)(Cl)NC(=O)c1ccccc1 + hydrogen chloride, Cl: chlorination of a saturated carbon; -1.197; -1.156
NC(=O)C(N)NC(=O)c1ccccc1 + chlorine, ClCl ⇌ NC(=O)C(N)NC(=O)c1ccc(Cl)cc1 + hydrogen chloride, Cl: chlorination of the aromatic ring; -1.260; -1.237